**Isomers (calculated, gas phase, 298.15 K)**

C5H8S2 (±0.17 kcal/mol):

| isomer | relative enthalpy (kcal/mol) |
| --- | --- |
| C=CCS/C=C\S | 0.0 |
| C=CCS/C=C/S | 1.4 |

C6H10N2O2 (±0.5 kcal/mol):

| isomer | relative enthalpy (kcal/mol) |
| --- | --- |
| CC[C@](O)(C#N)NC(C)=O | 0.0 |
| CCOc1coc(NC)n1 | 25.9 |
| CN(C)[C@](O)(C#N)CC=O | 33.3 |
| CO[C@H]1CN(C#N)CCO1 | 39.9 |

C10H18N2O2S2 (±0.7 kcal/mol):

| isomer | relative enthalpy (kcal/mol) |
| --- | --- |
| N[C@H]1C[C@@H]1S(=O)(=O)[C@H]1C[C@@H]2SCC[C@H]2CN1 | 0.0 |
| O/N=C/[C@]12CCCC[C@@H](S)[C@]1(O)CNCS2 | 15.1 |

C9H10F2O3 (±0.6 kcal/mol):

| isomer | relative enthalpy (kcal/mol) |
| --- | --- |
| OC(O)(CC(F)F)Oc1ccccc1 | 0.0 |
| OC(O)(COc1ccccc1)C(F)F | 11.3 |

C12H21NO (±0.2 kcal/mol):

| isomer | relative enthalpy (kcal/mol) |
| --- | --- |
| C1CC[C@]23NCCC[C@H]2COC[C@@H]3C1 | 0.0 |
| C1CC[C@@]23NCCC[C@@H]2COC[C@@H]3C1 | 0.5 |
| C1CC[C@]23NCCC[C@@H]2COC[C@@H]3C1 | 1.1 |
| C1CC[C@]23NCCC[C@@H]2COC[C@H]3C1 | 9.8 |

C7H11ClO2 (±0.2 kcal/mol):

| isomer | relative enthalpy (kcal/mol) |
| --- | --- |
| C=CO[C@H](/C=C/Cl)COC | 0.0 |
| C=CO[C@H](/C=C\Cl)COC | 0.8 |

C6H8F3NO3 (±0.2 kcal/mol):

| isomer | relative enthalpy (kcal/mol) |
| --- | --- |
| N#CC[C@H](O)[C@@H](O)COC(F)(F)F | 0.0 |
| N#CC[C@H](O)[C@H](O)COC(F)(F)F | 0.5 |

C10H14O4 (±0.2 kcal/mol):

| isomer | relative enthalpy (kcal/mol) |
| --- | --- |
| CC(=O)OCC(=O)/C=C(\O)C1CCC1 | 0.0 |
| CC(=O)OCC(=O)/C=C(/O)C1CCC1 | 10.2 |